## Acidities, computed (isolated molecules, 298.15 K, from a machine-learned potential, ±0.02 eV)

### O=C(O)C1CC(C(F)(F)F)CCN1

ion formed	atom	deprotonation enthalpy (eV)
O=C([O-])C1CC(C(F)(F)F)CCN1	O	14.451
O=C(O)[C-]1CC(C(F)(F)F)CCN1	C	15.647

### FCNCS

ion formed	atom	deprotonation enthalpy (eV)
FCNC[S-]	S	15.128

### CC(=CN(C)C)CO

ion formed	atom	deprotonation enthalpy (eV)
CC(=CN(C)C)C[O-]	O	16.317

### CC(=O)C1CCCC(C(=O)Cn2cncn2)O1

ion formed	atom	deprotonation enthalpy (eV)
CC(=O)C1CCCC(C(=O)[CH-]n2cncn2)O1	C	14.583
CC(=O)C1CCC[C-](C(=O)Cn2cncn2)O1	C	14.953
[CH2-]C(=O)C1CCCC(C(=O)Cn2cncn2)O1	C	15.168
CC(=O)[C-]1CCCC(C(=O)Cn2cncn2)O1	C	15.353

### CC(=O)N1CCOC(C(C)(C)C)C1

ion formed	atom	deprotonation enthalpy (eV)
[CH2-]C(=O)N1CCOC(C(C)(C)C)C1	C	16.112